Electron affinities of radicals (computed, gas phase, 298.15 K, ±0.02 eV)

radical	anion	electron affinity (eV)
[CH2]C(=O)Nc1nccc(C=C)n1	C=Cc1ccnc(NC([CH2-])=O)n1	2.004
C=Cc1ccnc([N]C(C)=O)n1	C=Cc1ccnc([N-]C(C)=O)n1	3.049